Computed electron affinities of radicals (isolated molecules, 298.15 K, ±2 kJ/mol):

radical,anion,electron affinity (kJ/mol)
CCc1cc(C[NH])cc(CO)c1,CCc1cc(C[NH-])cc(CO)c1,107.4
CCc1cc(CN)cc(C[O])c1,CCc1cc(CN)cc(C[O-])c1,214.4
[O]C(=O)c1ncco1,O=C([O-])c1ncco1,376.0